# Bonds broken and formed (computed, isolated molecules, 298.15 K, bond dissociation enthalpies in kJ/mol, ±2 kJ/mol)

COOCC(=O)OCC(N)=O + S -> NC(=O)COC(=O)CS + COO; broken C-O in COOCC(=O)OCC(N)=O 265.9, S-H in S 380.5; formed C-S in NC(=O)COC(=O)CS 294.4, O-H in COO 357.1; ΔH 646.4 - 651.5 = -5.1 kJ/mol

COP(=O)(CC(=O)OCC(C)C)OC + ClCl -> Cl + COP(=O)(CC(=O)OC(Cl)C(C)C)OC; broken H-C in COP(=O)(CC(=O)OCC(C)C)OC 414.0, Cl-Cl in ClCl 242.0; formed H-Cl in Cl 431.1, C-Cl in COP(=O)(CC(=O)OC(Cl)C(C)C)OC 352.6; ΔH 656.0 - 783.7 = -127.7 kJ/mol

COc1ccc(COC(=O)CCC#N)cc1 + Br -> N#CCCC(=O)Br + COc1ccc(CO)cc1; broken C-O in COc1ccc(COC(=O)CCC#N)cc1 425.4, Br-H in Br 364.7; formed C-Br in N#CCCC(=O)Br 289.0, O-H in COc1ccc(CO)cc1 439.6; ΔH 790.1 - 728.6 = 61.5 kJ/mol

CP(C)CC(=O)OCCO + CCl -> C + CP(C)CC(=O)OC(Cl)CO; broken H-C in CP(C)CC(=O)OCCO 417.4, C-Cl in CCl 349.7; formed H-C in C 438.0, C-Cl in CP(C)CC(=O)OC(Cl)CO 347.5; ΔH 767.1 - 785.5 = -18.4 kJ/mol